Conformers of COc1nnc(NC(C)=O)nc1OC, calculated (gas phase, atoms numbered as in the SMILES, hydrogens last, from a machine-learned potential, ±0.1 kcal/mol):

| conformer | shape | relative energy (kcal/mol) |
| --- | --- | --- |
| 1 | C1-O2-C3-N4 0°; N5-C6-N7-C8 1°; C6-N7-C8-C9 0°; N11-C12-O13-C14 0° | 0.00 |
| 2 | C1-O2-C3-N4 0°; N5-C6-N7-C8 -180°; C6-N7-C8-C9 -1°; N11-C12-O13-C14 0° | 0.81 |
| 3 | C1-O2-C3-N4 0°; N5-C6-N7-C8 -180°; C6-N7-C8-C9 180°; N11-C12-O13-C14 0° | 2.20 |